Enthalpies of homolysis, computed (gas phase, 298.15 K, from a machine-learned potential, ±0.4 kcal/mol):

**CCC**

| bond | radicals formed | enthalpy of homolysis (kcal/mol) |
| --- | --- | --- |
| C-H | [CH2]CC + [H] | 101.4 |
| C-H | C[CH]C + [H] | 98.4 |
| C-C | [CH3] + [CH2]C | 89.0 |

**CCC#N**

| bond | radicals formed | enthalpy of homolysis (kcal/mol) |
| --- | --- | --- |
| C-C | [CH2]C + [C]#N | 120.7 |
| C-H | [CH2]CC#N + [H] | 102.9 |
| C-H | C[CH]C#N + [H] | 92.6 |
| C-C | [CH3] + [CH2]C#N | 83.7 |

**CCC(=O)O**

| bond | radicals formed | enthalpy of homolysis (kcal/mol) |
| --- | --- | --- |
| O-H | CCC([O])=O + [H] | 109.7 |
| C-O | CC[C]=O + [OH] | 109.4 |
| C-H | [CH2]CC(=O)O + [H] | 101.9 |
| C-H | C[CH]C(=O)O + [H] | 93.6 |
| C-C | [CH2]C + O=[C]O | 92.9 |
| C-C | [CH3] + [CH2]C(=O)O | 86.7 |

**CCC(C)=O**

| bond | radicals formed | enthalpy of homolysis (kcal/mol) |
| --- | --- | --- |
| C-H | [CH2]CC(C)=O + [H] | 101.7 |
| C-H | [CH2]C(=O)CC + [H] | 96.4 |
| C-H | C[CH]C(C)=O + [H] | 91.4 |
| C-C | [CH3] + [CH2]C(C)=O | 84.6 |
| C-C | CC[C]=O + [CH3] | 84.4 |
| C-C | [CH2]C + C[C]=O | 83.4 |

**CCC(C)C**

| bond | radicals formed | enthalpy of homolysis (kcal/mol) |
| --- | --- | --- |
| C-H | [CH2]C(C)CC + [H] | 101.7 |
| C-H | [CH2]CC(C)C + [H] | 101.2 |
| C-H | C[CH]C(C)C + [H] | 98.8 |
| C-H | CC[C](C)C + [H] | 96.9 |
| C-C | [CH3] + [CH2]C(C)C | 89.2 |
| C-C | C[CH]CC + [CH3] | 87.9 |
| C-C | [CH2]C + C[CH]C | 86.7 |

**CCC1CCC1**

| bond | radicals formed | enthalpy of homolysis (kcal/mol) |
| --- | --- | --- |
| C-H | [CH2]CC1CCC1 + [H] | 101.4 |
| C-H | CCC1[CH]CC1 + [H] | 100.3 |
| C-H | CCC1C[CH]C1 + [H] | 99.9 |
| C-H | CC[C]1CCC1 + [H] | 98.4 |
| C-H | C[CH]C1CCC1 + [H] | 98.3 |
| C-C | [CH2]C + [CH]1CCC1 | 89.7 |
| C-C | [CH3] + [CH2]C1CCC1 | 88.6 |

**CCCC(C)=O**

| bond | radicals formed | enthalpy of homolysis (kcal/mol) |
| --- | --- | --- |
| C-H | [CH2]CCC(C)=O + [H] | 101.4 |
| C-H | C[CH]CC(C)=O + [H] | 98.9 |
| C-H | [CH2]C(=O)CCC + [H] | 96.4 |
| C-H | CC[CH]C(C)=O + [H] | 92.0 |
| C-C | [CH3] + [CH2]CC(C)=O | 89.5 |
| C-C | CCC[C]=O + [CH3] | 84.3 |
| C-C | [CH2]CC + C[C]=O | 83.6 |
| C-C | [CH2]C + [CH2]C(C)=O | 83.5 |

**CCCC(F)(F)F**

| bond | radicals formed | enthalpy of homolysis (kcal/mol) |
| --- | --- | --- |
| C-F | CCC[C](F)F + [F] | 127.9 |
| C-H | CC[CH]C(F)(F)F + [H] | 102.1 |
| C-C | [CH2]CC + F[C](F)F | 101.9 |
| C-H | [CH2]CCC(F)(F)F + [H] | 101.8 |
| C-H | C[CH]CC(F)(F)F + [H] | 99.5 |
| C-C | [CH2]C + [CH2]C(F)(F)F | 92.8 |
| C-C | [CH3] + [CH2]CC(F)(F)F | 90.7 |